Calculated conformers (gas phase, atoms numbered as in the SMILES, hydrogens last, ±0.004 eV)

CS(=O)(=O)/C=C/C=C\C1CCC1

| conformer | shape | ΔE (eV) |
| --- | --- | --- |
| 1 | C1-S2-C5-C6 -112°; C5-C6-C7-C8 -179°; C7-C8-C9-C10 128° | 0.000 |
| 2 | C1-S2-C5-C6 -113°; C5-C6-C7-C8 179°; C7-C8-C9-C10 127° | 0.000 |
| 3 | C1-S2-C5-C6 -112°; C5-C6-C7-C8 179°; C7-C8-C9-C10 -130° | 0.045 |

CS(=O)(=O)/C=C\C=C/C1CCC1

| conformer | shape | ΔE (eV) |
| --- | --- | --- |
| 1 | C1-S2-C5-C6 79°; C5-C6-C7-C8 -176°; C7-C8-C9-C10 -128° | 0.000 |
| 2 | C1-S2-C5-C6 78°; C5-C6-C7-C8 -174°; C7-C8-C9-C10 126° | 0.000 |

FC(F)(F)O[C@@]12CC[C@H]1NCSC2

| conformer | shape | ΔE (eV) |
| --- | --- | --- |
| 1 | F1-C2-O5-C6 -88°; C2-O5-C6-C7 59°; O5 on C6 axial; C7 on C6 equatorial; C8 on C9 equatorial | 0.000 |
| 2 | F1-C2-O5-C6 179°; C2-O5-C6-C7 -47°; O5 on C6 axial; C7 on C6 equatorial; C8 on C9 equatorial | 0.238 |
| 3 | F1-C2-O5-C6 -89°; C2-O5-C6-C7 58°; O5 on C6 axial; C7 on C6 equatorial; C8 on C9 equatorial | 0.243 |
| 4 | F1-C2-O5-C6 -155°; C2-O5-C6-C7 89° | 0.250 |